**Computed reaction enthalpies from bond strengths (gas phase, 298.15 K, bond dissociation enthalpies in kcal/mol, machine-learned potential, ±0.5 kcal/mol)**

C#CC1CCCCC1C=C + hydrogen peroxide, OO → C#CC1CCCCC1C(=C)O + water, O: ΔH -69.4 kcal/mol
  broken: C-H in C#CC1CCCCC1C=C 108.4, O-O in hydrogen peroxide, OO 50.1
  formed: C-O in C#CC1CCCCC1C(=C)O 109.3, H-O in water, O 118.6